Reaction enthalpies from bond strengths (calculated, isolated molecules, 298.15 K, bond dissociation enthalpies in kJ/mol, ±1.8 kJ/mol)

BrC1C=COC1 + O (water) → OC1C=COC1 + Br (hydrogen bromide): ΔH 27.1 kJ/mol
  broken: C-Br in BrC1C=COC1 229.6, O-H in O (water) 496.4
  formed: C-O in OC1C=COC1 334.2, Br-H in Br (hydrogen bromide) 364.7